Electron affinities of radicals, computed (gas phase, 298.15 K, machine-learned potential, ±0.02 eV)

radical,anion,electron affinity (eV)
N#CC1(CC[O])CCC1,N#CC1(CC[O-])CCC1,2.404
[CH2]S(=O)(=O)CC(CF)OC(C)=O,[CH2-]S(=O)(=O)CC(CF)OC(C)=O,2.518
[CH2]C(=O)OC(CF)CS(C)(=O)=O,[CH2-]C(=O)OC(CF)CS(C)(=O)=O,2.538
CC(=O)OC([CH]S(C)(=O)=O)CF,CC(=O)OC([CH-]S(C)(=O)=O)CF,2.743